Addition of methanol to the carbonyl group with CO by substituent, computed (gas phase, 298.15 K, from a machine-learned potential, ±2 kJ/mol)

substituent: molecule; product; reaction enthalpy (kJ/mol)
- aminomethyl: CCCC(=O)CN; CCCC(O)(CN)OC; -45.7
- benzyl: CCCC(=O)Cc1ccccc1; CCCC(O)(Cc1ccccc1)OC; -36.0
- carboxy: CCCC(=O)C(=O)O; CCCC(O)(OC)C(=O)O; -45.1
- carboxymethyl: CCCC(=O)CC(=O)O; CCCC(O)(CC(=O)O)OC; -37.7
- isopropyl: CCCC(=O)C(C)C; CCCC(O)(OC)C(C)C; -29.8
- phenyl: CCCC(=O)c1ccccc1; CCCC(O)(OC)c1ccccc1; -28.1
- dihydroxyboryl: CCCC(=O)B(O)O; CCCC(O)(OC)B(O)O; -30.4
- carbamoyl: CCCC(=O)C(N)=O; CCCC(O)(OC)C(N)=O; -45.0